Tautomeric equilibria (calculated, isolated molecules, 298.15 K, ±1.7 kJ/mol)

tautomer A	tautomer B	ΔH (A to B) (kJ/mol)	ΔG (A to B) (kJ/mol)
C=CCC=NC=C(O)O	C=CCC=NCC(=O)O	-65.3	-65.8
C=CCC=NCC(=C)O	C=CCC=NCC(C)=O	-41.9	-45.4
C=CCC=NC=C(C)O	C=CCC=NCC(C)=O	-4.1	-7.7